## Calculated isomers (isolated molecules, 298.15 K, from a machine-learned potential, ±0.008 eV)

### C12H20N4

isomer: relative enthalpy (eV)
NN[C@H]1CCC[C@@H](NCc2cccnc2)C1: 0.000
NN[C@H]1CCC[C@H](NCc2cccnc2)C1: 0.024

### C7H10O2

C=C(C=O)CO/C=C\C: 0.043
C=C(C=O)CO/C=C/C: 0.000

### C8H10O

CC#C[C@H]1O[C@H]1C1CC1: 0.025
CC#C[C@H]1O[C@@H]1C1CC1: 0.000

### C7H6N2O

C#CC[C@H]1NC(=O)[C@@H]1C#N: 0.021
C#CC[C@H]1NC(=O)[C@H]1C#N: 0.000